## Bonds broken and formed, computed (gas phase, 298.15 K, bond dissociation enthalpies in kJ/mol, ±2 kJ/mol)

C=C(O)C=CCC#N + hydrogen peroxide (OO) → water (O) + C=C(O)C(O)=CCC#N; broken H-C in C=C(O)C=CCC#N 455.2, O-O in hydrogen peroxide (OO) 209.5; formed H-O in water (O) 496.4, C-O in C=C(O)C(O)=CCC#N 442.1; ΔH 664.7 - 938.5 = -273.8 kJ/mol